Geometry, computed (isolated molecules, Å, at the energy minimum)

C[S@](=O)CC(=O)O/N=C\S, C4H7NO3S2:

Rotational constants (GHz): 1.421, 0.745, 0.569

17
C[S@](=O)CC(=O)O/N=C\S
C 1.56 -2.34 -1.00
C -1.06 -0.72 0.12
H -2.27 0.60 1.28
O -1.74 -0.75 -0.86
N 0.32 -2.40 -0.68
H 1.86 -3.09 -1.73
H 2.08 -0.44 0.26
H -1.63 2.39 -0.58
H -0.29 1.38 -1.21
C -0.56 2.17 -0.52
S -0.15 1.68 1.15
H -1.00 -0.23 2.23
H 0.02 3.07 -0.72
O 0.05 -1.45 0.35
O 1.25 1.18 1.12
C -1.25 0.23 1.27
S 2.83 -1.28 -0.48

CS/C=N/OC(=O)CCc1ccccc1, C11H13NO2S:

Rotational constants (GHz): 0.992, 0.220, 0.204

28
CS/C=N/OC(=O)CCc1ccccc1
O -0.87 -1.41 1.14
H -0.33 -2.12 3.31
H -1.76 3.33 -0.12
C -0.78 3.05 -0.49
H 0.98 -5.00 0.98
O -0.42 -1.51 -1.08
H 2.69 2.06 -1.85
C -1.83 0.97 -1.44
H -2.73 1.58 -1.59
H -1.69 0.37 -2.34
C 0.62 1.52 -1.70
H 0.74 0.60 -2.26
H 0.19 4.79 0.31
H 2.42 4.16 -0.55
H 2.34 -3.86 1.03
C 1.72 2.34 -1.46
H -3.03 -0.48 -0.37
H 2.48 -5.45 1.84
C 1.81 -4.63 1.58
C 0.18 -2.71 2.55
C -1.02 -1.03 -0.16
N 0.04 -2.49 1.30
C 1.57 3.52 -0.74
S 1.20 -3.97 3.14
C 0.31 3.87 -0.25
C -2.07 0.04 -0.26
C -0.64 1.87 -1.22
H -2.11 0.59 0.68

CS/C=N\OC(=O)CCc1ccccc1, C11H13NO2S:

Rotational constants (GHz): 0.791, 0.277, 0.241

28
CS/C=N\OC(=O)CCc1ccccc1
O -0.50 1.33 -1.27
H -0.49 0.22 -5.92
C -1.44 1.45 0.87
H 1.76 1.00 2.13
C 1.49 -2.37 2.38
H 0.65 -0.99 -5.26
H -0.36 -3.44 2.60
C -0.95 1.17 2.29
C 1.30 0.03 2.24
H -1.75 -1.40 2.58
N 0.48 1.75 -2.21
C -0.09 -0.06 2.35
H -1.94 0.58 0.45
C 2.09 -1.12 2.25
H -0.39 2.04 2.64
H -1.04 -1.42 -5.55
C -0.67 -1.32 2.48
H 3.16 -1.04 2.16
H -2.16 2.28 0.87
C -0.37 -0.62 -5.24
O 0.61 2.56 0.28
H -1.82 1.05 2.94
S -0.85 -0.17 -3.56
C -0.31 1.86 -0.03
C 0.11 -2.47 2.50
C 0.33 1.07 -3.28
H 1.02 1.32 -4.08
H 2.11 -3.26 2.39